## Calculated effects of one substituent (isolated molecules, 298.15 K, machine-learned potential, ±0.5 kcal/mol)

### Bond dissociation enthalpy

substituent,molecule,product,bond dissociation enthalpy (kcal/mol)
methoxycarbonyl,COC(=O)c1ccc2ccc(C(C)C)cc2n1,COC(=O)c1ccc2c[c]c(C(C)C)cc2n1 + [H],112.2
H,CC(C)c1ccc2cccnc2c1,CC(C)c1[c]cc2cccnc2c1 + [H],112.2
aminomethyl,CC(C)c1ccc2ccc(CN)nc2c1,CC(C)c1[c]cc2ccc(CN)nc2c1 + [H],112.3
mercapto,CC(C)c1ccc2ccc(S)nc2c1,CC(C)c1[c]cc2ccc(S)nc2c1 + [H],112.4
methylsulfonyl,CC(C)c1ccc2ccc(S(C)(=O)=O)nc2c1,CC(C)c1[c]cc2ccc(S(C)(=O)=O)nc2c1 + [H],112.4

### Imine formation with methylamine with CN

substituent,molecule,product,reaction enthalpy (kcal/mol)
allyl,C=CCC(CC=O)COC,C=CCC(CC=NC)COC + O,-4.5
H,COCCCC=O,CN=CCCCOC + O,-4.3
methoxy,COCC(CC=O)OC,CN=CCC(COC)OC + O,-4.3
4-methoxyphenyl,COCC(CC=O)c1ccc(OC)cc1,CN=CCC(COC)c1ccc(OC)cc1 + O,-4.0
trimethylsilyl,COCC(CC=O)[Si](C)(C)C,CN=CCC(COC)[Si](C)(C)C + O,-3.4

### Proton affinity

substituent,molecule,product,proton affinity (kcal/mol)
4-pyridyl,CP(C)C(=O)C(=O)c1ccncc1,CP(C)C(=[OH+])C(=O)c1ccncc1,201.1
isopropenyl,C=C(C)C(=O)C(=O)P(C)C,C=C(C)C(=O)C(=[OH+])P(C)C,203.6
4-fluorophenyl,CP(C)C(=O)C(=O)c1ccc(F)cc1,CP(C)C(=[OH+])C(=O)c1ccc(F)cc1,203.7
2-thienyl,CP(C)C(=O)C(=O)c1cccs1,CP(C)C(=[OH+])C(=O)c1cccs1,204.3
methoxycarbonyl,COC(=O)C(=O)C(=O)P(C)C,COC(=O)C(=O)C(=[OH+])P(C)C,206.9